**Computed geometry (gas phase, Å, at the energy minimum)**

CN(C)c1ccc(C(C)(C)C)o1, C10H17NO:

Rotational constants (GHz): 1.991, 0.546, 0.481

29
CN(C)c1ccc(C(C)(C)C)o1
H 2.4431 -0.5450 -1.0333
H -2.9041 2.9809 0.0610
C -1.3942 2.0479 -2.0741
H -0.4609 -2.8876 -0.5655
H -0.6813 1.3355 -2.4760
H 1.9332 -3.4443 1.2631
H -0.4269 -0.6829 2.6684
H 1.7554 -2.0480 2.3299
H 0.3746 -1.8733 -1.7471
C 0.5120 -2.4982 -0.8656
H 3.1660 -2.0420 -0.4298
C -1.9023 3.3903 -0.1255
H 3.0095 -0.6378 0.6366
C -0.7487 1.3477 0.1219
C 2.5284 -1.1973 -0.1656
H -1.3825 2.9422 -2.6934
H -1.4875 3.7403 0.8170
O 0.0729 0.3885 -0.3776
H 1.1524 -3.3387 -1.1366
C -1.0851 1.0688 1.4098
C 0.2779 -0.5360 0.6238
N -1.0102 2.4153 -0.7179
H 0.3303 -2.9704 1.8320
H -1.7277 1.6485 2.0468
C 1.2981 -2.5915 1.5031
C -0.4018 -0.1561 1.7311
H -2.3980 1.6058 -2.1090
H -1.9926 4.2364 -0.8025
C 1.1499 -1.6990 0.2752

C=C[C@H](O)OC(=O)CC(=C)C, C8H12O3:

Rotational constants (GHz): 2.781, 0.482, 0.466

23
C=C[C@H](O)OC(=O)CC(=C)C
H -0.5585 0.3025 2.3449
C 0.6930 -1.1467 4.1184
C 0.0849 -1.6264 3.0384
C -0.3073 0.3587 -3.6481
O -1.2099 0.7038 -0.0412
H 0.7172 -0.0844 4.3208
C -0.5978 -0.7473 2.0513
H -0.5444 -0.6807 -3.8290
H -2.3354 -0.5202 1.3262
C 0.5810 2.1883 -2.2184
H 0.3232 2.8244 -3.0620
H 0.3916 -1.2543 -1.7541
O 0.1497 -0.8643 0.8127
H 1.6033 -0.1648 -1.1175
H 0.0474 -2.6867 2.8257
H 1.6501 2.2921 -2.0221
C -0.2737 -0.0505 -0.1657
O -1.9009 -1.1811 1.8765
H 1.1783 -1.7998 4.8280
C 0.5539 -0.2307 -1.4141
H -0.5278 1.0653 -4.4358
C 0.2342 0.7577 -2.4970
H 0.0478 2.5453 -1.3378